Reaction energies, computed (gas phase, 298.15 K, machine-learned potential, ±0.5 kcal/mol)

reaction: heat of reaction (kcal/mol) | Gibbs energy of reaction (kcal/mol) | log10 K
C=CC1COC(Br)C1 + hydrogen, [H][H] ⇌ CCC1COC(Br)C1: -30.2 | -21.3 | 15.6
CN=C(C)OC + chlorine, ClCl ⇌ COC(C)=NCCl + hydrogen chloride, Cl: -30.2 | -29.3 | 21.5
C=C(C)C(=O)CC(=O)O + hydrogen bromide, Br ⇌ CC(C)(Br)C(=O)CC(=O)O: -15.8 | -4.8 | 3.6